Isomers of C5H9BO2, calculated (isolated molecules, 298.15 K, ±0.8 kJ/mol):

isomer           ΔH relative to the lowest isomer listed (kJ/mol)
OB(O)/C=C/C1CC1  1
OB(O)/C=C\C1CC1  0